Calculated vibrations (gas phase, harmonic)

N[C@@H]1CC[C@H](c2ccc(Cl)cc2)C1=O, C11H12ClNO:

Frequencies (harmonic, cm-1): 28, 40, 62, 115, 161, 212, 224, 260, 310, 323, 339, 384, 416, 447, 503, 508, 554, 626, 643, 653, 718, 730, 808, 832, 842, 849, 869, 915, 933, 960, 971, 988, 1017, 1036, 1046, 1104, 1119, 1120, 1152, 1164, 1200, 1201, 1209, 1224, 1287, 1298, 1319, 1334, 1349, 1365, 1371, 1373, 1441, 1490, 1502, 1533, 1622, 1648, 1649, 1805, 3020, 3032, 3051, 3074, 3103, 3127, 3169, 3179, 3211, 3212, 3495, 3584
Zero-point energy: 553.0 kJ/mol
Entropy at 298.15 K (vibrations below 60 cm^-1 counted as 60): 465.8 J/(mol K)
Rotational constants (GHz): 1.625, 0.283, 0.275

CP(C)c1ccncc1Sc1ccccc1, C13H14NPS:

Frequencies (harmonic, cm-1): 16, 43, 57, 71, 109, 147, 182, 188, 204, 239, 243, 264, 278, 301, 364, 396, 406, 407, 461, 474, 509, 556, 624, 675, 701, 701, 706, 726, 748, 754, 766, 830, 845, 849, 884, 914, 920, 955, 965, 984, 999, 1002, 1013, 1046, 1057, 1102, 1105, 1112, 1154, 1173, 1204, 1208, 1236, 1292, 1308, 1314, 1330, 1354, 1421, 1465, 1468, 1474, 1478, 1483, 1490, 1515, 1564, 1606, 1622, 1634, 3027, 3032, 3115, 3116, 3127, 3148, 3170, 3174, 3177, 3184, 3194, 3201, 3210, 3210
Zero-point energy: 620.7 kJ/mol
Entropy at 298.15 K (vibrations below 60 cm^-1 counted as 60): 524.7 J/(mol K)
Rotational constants (GHz): 0.679, 0.314, 0.264

O=C(COC(F)(F)F)NO, C3H4F3NO3:

Frequencies (harmonic, cm-1): 16, 62, 111, 132, 200, 220, 303, 376, 386, 437, 448, 484, 618, 628, 639, 658, 732, 909, 982, 1037, 1109, 1113, 1210, 1264, 1273, 1293, 1314, 1408, 1467, 1504, 1597, 1732, 3082, 3143, 3595, 3672
Zero-point energy: 234.2 kJ/mol
Entropy at 298.15 K (vibrations below 60 cm^-1 counted as 60): 412.5 J/(mol K)
Rotational constants (GHz): 2.978, 0.637, 0.579